# Conformers (calculated, isolated molecules, atoms numbered as in the SMILES, hydrogens last, machine-learned potential, ±0.1 kcal/mol)

## O=S(=O)(Nc1ncns1)[C@@H]1C[C@@H]2CCCN[C@H]2S1

conformer: shape, energy above the lowest (kcal/mol)
1: O1-S2-N4-C5 29°; S2-N4-C5-N6 152°; O1-S2-C10-C11 -44°; C11 on C12 equatorial; S18 on C17 equatorial, 0.00
2: O1-S2-N4-C5 160°; S2-N4-C5-N6 152°; O1-S2-C10-C11 -178°; C11 on C12 equatorial; S18 on C17 equatorial, 0.22
3: O1-S2-N4-C5 23°; S2-N4-C5-N6 167°; O1-S2-C10-C11 60°; C11 on C12 equatorial; S18 on C17 equatorial, 1.60
4: O1-S2-N4-C5 43°; S2-N4-C5-N6 157°; O1-S2-C10-C11 -174°; C11 on C12 equatorial; S18 on C17 equatorial, 2.10
5: O1-S2-N4-C5 -55°; S2-N4-C5-N6 -6°; O1-S2-C10-C11 -72°; C11 on C12 equatorial; S18 on C17 equatorial, 3.34

## O=S(=O)(Nc1ncns1)[C@@H]1C[C@H]2CCCN[C@H]2S1

1: O1-S2-N4-C5 -171°; S2-N4-C5-N6 -158°; O1-S2-C10-C11 59°; C11 on C12 axial; S18 on C17 equatorial, 0.00
2: O1-S2-N4-C5 176°; S2-N4-C5-N6 -6°; O1-S2-C10-C11 58°; C11 on C12 axial; S18 on C17 equatorial, 1.79
3: O1-S2-N4-C5 43°; S2-N4-C5-N6 156°; O1-S2-C10-C11 -175°; C11 on C12 equatorial; S18 on C17 axial, 1.99
4: O1-S2-N4-C5 -145°; S2-N4-C5-N6 -44°; O1-S2-C10-C11 -180°; C11 on C12 axial; S18 on C17 equatorial, 3.82
5: O1-S2-N4-C5 18°; S2-N4-C5-N6 39°; O1-S2-C10-C11 -55°; C11 on C12 axial; S18 on C17 equatorial, 4.41

## O=S(=O)(Nc1ncsn1)[C@@]12CNCN[C@@H]1SC[C@@H](/C=N/O)C2

1: O1-S2-N4-C5 -175°; S2-N4-C5-N6 -173°; O1-S2-C10-C11 -94°; C17-C18-C19-N20 -118°; C19-N20-O21-H36 180°; S2 on C10 axial; C22 on C10 equatorial; S16 on C15 axial; S2 on C10 equatorial; C11 on C10 axial; N14 on C15 equatorial; C19 on C18 equatorial; hydrogen bond N14-H···O1 2.11 Å, 0.00
2: O1-S2-N4-C5 -166°; S2-N4-C5-N6 157°; O1-S2-C10-C11 37°; C17-C18-C19-N20 118°; C19-N20-O21-H36 -179°; S2 on C10 axial; C22 on C10 equatorial; S16 on C15 axial; S2 on C10 equatorial; C11 on C10 axial; N14 on C15 equatorial; C19 on C18 equatorial; hydrogen bond N14-H···O3 2.16 Å, 0.43
3: O1-S2-N4-C5 -177°; S2-N4-C5-N6 10°; O1-S2-C10-C11 -96°; C17-C18-C19-N20 -117°; C19-N20-O21-H36 -179°; S2 on C10 axial; C22 on C10 equatorial; S16 on C15 axial; S2 on C10 equatorial; C11 on C10 axial; N14 on C15 equatorial; C19 on C18 equatorial; hydrogen bond N14-H···O1 2.11 Å, 0.50
4: O1-S2-N4-C5 17°; S2-N4-C5-N6 -152°; O1-S2-C10-C11 44°; C17-C18-C19-N20 115°; C19-N20-O21-H36 -179°; S2 on C10 axial; C22 on C10 equatorial; S16 on C15 axial; S2 on C10 equatorial; C11 on C10 axial; N14 on C15 equatorial; C19 on C18 equatorial; hydrogen bond N14-H···O3 2.13 Å, 1.69
5: O1-S2-N4-C5 11°; S2-N4-C5-N6 59°; O1-S2-C10-C11 -55°; C17-C18-C19-N20 2°; C19-N20-O21-H36 -180°; S2 on C10 axial; C22 on C10 equatorial; S16 on C15 axial; S2 on C10 equatorial; C11 on C10 axial; N14 on C15 equatorial; C19 on C18 equatorial, 3.47

## O=S(=O)(Nc1ncsn1)[C@@]12CNCN[C@@H]1SC[C@H](/C=N\O)C2

1: O1-S2-N4-C5 -15°; S2-N4-C5-N6 140°; O1-S2-C10-C11 -167°; C17-C18-C19-N20 80°; C19-N20-O21-H36 178°; hydrogen bond N12-H···O3 2.18 Å, 0.00
2: O1-S2-N4-C5 145°; S2-N4-C5-N6 -149°; O1-S2-C10-C11 -64°; C17-C18-C19-N20 88°; C19-N20-O21-H36 -180°, 0.28
3: O1-S2-N4-C5 16°; S2-N4-C5-N6 -142°; O1-S2-C10-C11 -53°; C17-C18-C19-N20 80°; C19-N20-O21-H36 177°, 0.99
4: O1-S2-N4-C5 34°; S2-N4-C5-N6 -178°; O1-S2-C10-C11 173°; C17-C18-C19-N20 78°; C19-N20-O21-H36 176°, 1.20
5: O1-S2-N4-C5 134°; S2-N4-C5-N6 48°; O1-S2-C10-C11 161°; C17-C18-C19-N20 159°; C19-N20-O21-H36 -177°; S2 on C10 equatorial; C22 on C10 axial; S16 on C15 equatorial; S2 on C10 axial; C11 on C10 equatorial; N14 on C15 axial; C19 on C18 equatorial, 1.76

## O=S(=O)(Nc1ncsn1)[C@@]12CNCN[C@H]1SC[C@@H](/C=N/O)C2

1: O1-S2-N4-C5 143°; S2-N4-C5-N6 -145°; O1-S2-C10-C11 162°; C17-C18-C19-N20 121°; C19-N20-O21-H36 -180°; hydrogen bond N14-H···O3 2.23 Å, 0.00
2: O1-S2-N4-C5 139°; S2-N4-C5-N6 44°; O1-S2-C10-C11 162°; C17-C18-C19-N20 121°; C19-N20-O21-H36 179°; hydrogen bond N14-H···O3 2.24 Å, 0.26
3: O1-S2-N4-C5 139°; S2-N4-C5-N6 46°; O1-S2-C10-C11 162°; C17-C18-C19-N20 1°; C19-N20-O21-H36 180°; hydrogen bond N14-H···O3 2.24 Å, 1.09
4: O1-S2-N4-C5 -46°; S2-N4-C5-N6 -179°; O1-S2-C10-C11 139°; C17-C18-C19-N20 -122°; C19-N20-O21-H36 -179°; hydrogen bond N14-H···O3 2.09 Å, 2.76

## O=S(=O)(Nc1ncsn1)C1CCCC1

1: O1-S2-N4-C5 -38°; S2-N4-C5-N6 152°; O1-S2-C10-C11 -68°, 0.00
2: O1-S2-N4-C5 -38°; S2-N4-C5-N6 155°; O1-S2-C10-C11 -61°, 0.04
3: O1-S2-N4-C5 34°; S2-N4-C5-N6 40°; O1-S2-C10-C11 -173°, 0.08
4: O1-S2-N4-C5 -161°; S2-N4-C5-N6 -41°; O1-S2-C10-C11 -45°, 0.10
5: O1-S2-N4-C5 -35°; S2-N4-C5-N6 148°; O1-S2-C10-C11 -175°, 1.00